# Isomers, computed (gas phase, 298.15 K)

## C5H13BO5 (±0.2 kcal/mol)

isomer	relative enthalpy (kcal/mol)
OCCC[C@H](O)[C@@H](O)B(O)O	0.7
OCCC[C@H](O)[C@H](O)B(O)O	0.0

## C6H9F3O2 (±0.2 kcal/mol)

isomer	relative enthalpy (kcal/mol)
CC(C)[C@H]1O[C@H]1OC(F)(F)F	0.2
CC(C)[C@H]1O[C@@H]1OC(F)(F)F	0.0

## C5H8BrNO (±0.18 kcal/mol)

isomer	relative enthalpy (kcal/mol)
CC(=O)N/C=C(\C)Br	4.3
CC(=O)N/C=C(/C)Br	0.0

## C13H23NS3 (±0.7 kcal/mol)

isomer	relative enthalpy (kcal/mol)
C1CSC[C@H]2[C@H]3CSCC[C@@H]3CCN[C@H]2SC1	14.6
C1CC[C@H]2SC[C@H](NC[C@@H]3CCSCS3)[C@H]2C1	0.0

## C12H25F3O2S2Si2 (±0.3 kcal/mol)

isomer	relative enthalpy (kcal/mol)
C[Si](C)(C)C[Si](C)(C)[C@]1(F)CCS[C@H]1C(F)(F)S(C)(=O)=O	0.4
C[Si](C)(C)C[Si](C)(C)[C@]1(F)CCS[C@@H]1C(F)(F)S(C)(=O)=O	0.0

## C12H13F3N2O (±0.3 kcal/mol)

isomer	relative enthalpy (kcal/mol)
C/N=C(\CNC(C)=O)c1ccc(C(F)(F)F)cc1	1.8
C/N=C(/CNC(C)=O)c1ccc(C(F)(F)F)cc1	0.0

## C9H11BrF2N2O3S3 (±0.3 kcal/mol)

isomer	relative enthalpy (kcal/mol)
NS(=O)(=O)c1nscc1CS[C@H]1C[C@@H](Br)[C@@H](C(F)F)O1	3.8
NS(=O)(=O)c1nscc1CS[C@H]1C[C@H](Br)[C@@H](C(F)F)O1	1.1
NS(=O)(=O)c1nscc1CS[C@H]1C[C@H](Br)[C@H](C(F)F)O1	0.9
NS(=O)(=O)c1nscc1CS[C@H]1C[C@@H](Br)[C@H](C(F)F)O1	0.0

## C7H11ClN2O2 (±0.5 kcal/mol)

isomer	relative enthalpy (kcal/mol)
CC(=O)N[C@H]1CCN(Cl)C(=O)C1	7.2
CC(=O)NN1CC[C@H](Cl)CC1=O	0.0